## Conformers of NS(=O)(=O)c1ncncc1OC(F)(F)F, computed (isolated molecules, atoms numbered as in the SMILES, hydrogens last, from a machine-learned potential, ±0.1 kcal/mol)

| conformer | shape | energy above the lowest (kcal/mol) |
| --- | --- | --- |
| 1 | H16-N1-S2-O3 -180°; N1-S2-C5-N6 8°; C9-C10-O11-C12 -67°; C10-O11-C12-F13 -169° | 0.00 |
| 2 | H16-N1-S2-O3 47°; N1-S2-C5-N6 0°; C9-C10-O11-C12 0°; C10-O11-C12-F13 60° | 0.19 |
| 3 | H16-N1-S2-O3 -48°; N1-S2-C5-N6 1°; C9-C10-O11-C12 -11°; C10-O11-C12-F13 -56° | 0.21 |
| 4 | H16-N1-S2-O3 5°; N1-S2-C5-N6 68°; C9-C10-O11-C12 -87°; C10-O11-C12-F13 -172° | 2.43 |